Effects of one substituent (computed, gas phase, 298.15 K, ±0.6 kcal/mol)

Bond dissociation enthalpy:

| substituent | molecule | product | bond dissociation enthalpy (kcal/mol) |
| --- | --- | --- | --- |
| amino | NCOc1cccc(-c2ccccc2)c1 | NCOc1[c]ccc(-c2ccccc2)c1 + [H] | 112.0 |
| mercapto | SCOc1cccc(-c2ccccc2)c1 | SCOc1[c]ccc(-c2ccccc2)c1 + [H] | 112.5 |
| dimethylamino | CN(C)COc1cccc(-c2ccccc2)c1 | CN(C)COc1[c]ccc(-c2ccccc2)c1 + [H] | 112.6 |
| methylthio | CSCOc1cccc(-c2ccccc2)c1 | CSCOc1[c]ccc(-c2ccccc2)c1 + [H] | 112.7 |
| carboxy | O=C(O)COc1cccc(-c2ccccc2)c1 | O=C(O)COc1[c]ccc(-c2ccccc2)c1 + [H] | 112.8 |
| cyclopropyl | c1ccc(-c2cccc(OCC3CC3)c2)cc1 | [c]1ccc(-c2ccccc2)cc1OCC1CC1 + [H] | 112.8 |
| vinyl | C=CCOc1cccc(-c2ccccc2)c1 | C=CCOc1[c]ccc(-c2ccccc2)c1 + [H] | 112.9 |
| methyl | CCOc1cccc(-c2ccccc2)c1 | CCOc1[c]ccc(-c2ccccc2)c1 + [H] | 112.9 |
| H | COc1cccc(-c2ccccc2)c1 | COc1[c]ccc(-c2ccccc2)c1 + [H] | 112.9 |
| ethyl | CCCOc1cccc(-c2ccccc2)c1 | CCCOc1[c]ccc(-c2ccccc2)c1 + [H] | 112.9 |
| aminomethyl | NCCOc1cccc(-c2ccccc2)c1 | NCCOc1[c]ccc(-c2ccccc2)c1 + [H] | 112.9 |
| trifluoromethyl | FC(F)(F)COc1cccc(-c2ccccc2)c1 | FC(F)(F)COc1[c]ccc(-c2ccccc2)c1 + [H] | 113.0 |
| tert-butyl | CC(C)(C)COc1cccc(-c2ccccc2)c1 | CC(C)(C)COc1[c]ccc(-c2ccccc2)c1 + [H] | 113.0 |
| isopropyl | CC(C)COc1cccc(-c2ccccc2)c1 | CC(C)COc1[c]ccc(-c2ccccc2)c1 + [H] | 113.0 |
| formyl | O=CCOc1cccc(-c2ccccc2)c1 | O=CCOc1[c]ccc(-c2ccccc2)c1 + [H] | 113.0 |
| hydroxymethyl | OCCOc1cccc(-c2ccccc2)c1 | OCCOc1[c]ccc(-c2ccccc2)c1 + [H] | 113.1 |
| hydroxy | OCOc1cccc(-c2ccccc2)c1 | OCOc1[c]ccc(-c2ccccc2)c1 + [H] | 113.2 |
| methoxycarbonyl | COC(=O)COc1cccc(-c2ccccc2)c1 | COC(=O)COc1[c]ccc(-c2ccccc2)c1 + [H] | 113.2 |
| nitro | O=[N+]([O-])COc1cccc(-c2ccccc2)c1 | O=[N+]([O-])COc1[c]ccc(-c2ccccc2)c1 + [H] | 113.2 |
| ethynyl | C#CCOc1cccc(-c2ccccc2)c1 | C#CCOc1[c]ccc(-c2ccccc2)c1 + [H] | 113.3 |
| methylsulfonyl | CS(=O)(=O)COc1cccc(-c2ccccc2)c1 | CS(=O)(=O)COc1[c]ccc(-c2ccccc2)c1 + [H] | 113.3 |
| cyano | N#CCOc1cccc(-c2ccccc2)c1 | N#CCOc1[c]ccc(-c2ccccc2)c1 + [H] | 113.4 |
| acetoxy | CC(=O)OCOc1cccc(-c2ccccc2)c1 | CC(=O)OCOc1[c]ccc(-c2ccccc2)c1 + [H] | 113.4 |
| acetyl | CC(=O)COc1cccc(-c2ccccc2)c1 | CC(=O)COc1[c]ccc(-c2ccccc2)c1 + [H] | 113.4 |
| chloro | ClCOc1cccc(-c2ccccc2)c1 | ClCOc1[c]ccc(-c2ccccc2)c1 + [H] | 113.5 |
| carbamoyl | NC(=O)COc1cccc(-c2ccccc2)c1 | NC(=O)COc1[c]ccc(-c2ccccc2)c1 + [H] | 113.5 |
| bromo | BrCOc1cccc(-c2ccccc2)c1 | BrCOc1[c]ccc(-c2ccccc2)c1 + [H] | 113.5 |
| methoxy | COCOc1cccc(-c2ccccc2)c1 | COCOc1[c]ccc(-c2ccccc2)c1 + [H] | 113.7 |
| fluoro | FCOc1cccc(-c2ccccc2)c1 | FCOc1[c]ccc(-c2ccccc2)c1 + [H] | 113.8 |
| acetamido | CC(=O)NCOc1cccc(-c2ccccc2)c1 | CC(=O)NCOc1[c]ccc(-c2ccccc2)c1 + [H] | 114.8 |

Esterification with methanol with CO:

| substituent | molecule | product | reaction enthalpy (kcal/mol) |
| --- | --- | --- | --- |
| mercapto | O=C(O)CC(=O)S | COC(=O)CC(=O)S + O | -5.8 |
| nitro | O=C(O)CC(=O)[N+](=O)[O-] | COC(=O)CC(=O)[N+](=O)[O-] + O | -5.8 |
| methylsulfonyl | CS(=O)(=O)C(=O)CC(=O)O | COC(=O)CC(=O)S(C)(=O)=O + O | -5.7 |
| 4-nitrophenyl | O=C(O)CC(=O)c1ccc([N+](=O)[O-])cc1 | COC(=O)CC(=O)c1ccc([N+](=O)[O-])cc1 + O | -5.7 |
| bromo | O=C(O)CC(=O)Br | COC(=O)CC(=O)Br + O | -5.7 |
| chloro | O=C(O)CC(=O)Cl | COC(=O)CC(=O)Cl + O | -5.7 |
| 4-pyridyl | O=C(O)CC(=O)c1ccncc1 | COC(=O)CC(=O)c1ccncc1 + O | -5.7 |
| acetamido | CC(=O)NC(=O)CC(=O)O | COC(=O)CC(=O)NC(C)=O + O | -5.6 |
| hydroxy | O=C(O)CC(=O)O | COC(=O)CC(=O)O + O | -5.6 |
| hydroxymethyl | O=C(O)CC(=O)CO | COC(=O)CC(=O)CO + O | -5.6 |
| trifluoromethyl | O=C(O)CC(=O)C(F)(F)F | COC(=O)CC(=O)C(F)(F)F + O | -5.6 |
| cyanomethyl | N#CCC(=O)CC(=O)O | COC(=O)CC(=O)CC#N + O | -5.6 |
| fluoro | O=C(O)CC(=O)F | COC(=O)CC(=O)F + O | -5.5 |
| trifluoromethoxy | O=C(O)CC(=O)OC(F)(F)F | COC(=O)CC(=O)OC(F)(F)F + O | -5.5 |
| chloromethyl | O=C(O)CC(=O)CCl | COC(=O)CC(=O)CCl + O | -5.4 |
| oxiranyl | O=C(O)CC(=O)C1CO1 | COC(=O)CC(=O)C1CO1 + O | -5.4 |
| acetoxy | CC(=O)OC(=O)CC(=O)O | COC(=O)CC(=O)OC(C)=O + O | -5.4 |
| acetyl | CC(=O)C(=O)CC(=O)O | COC(=O)CC(=O)C(C)=O + O | -5.4 |
| propargyl | C#CCC(=O)CC(=O)O | C#CCC(=O)CC(=O)OC + O | -5.3 |
| methoxycarbonyl | COC(=O)C(=O)CC(=O)O | COC(=O)CC(=O)C(=O)OC + O | -5.3 |
| amino | NC(=O)CC(=O)O | COC(=O)CC(N)=O + O | -5.3 |
| benzyl | O=C(O)CC(=O)Cc1ccccc1 | COC(=O)CC(=O)Cc1ccccc1 + O | -5.3 |
| carboxymethyl | O=C(O)CC(=O)CC(=O)O | COC(=O)CC(=O)CC(=O)O + O | -5.2 |
| allyl | C=CCC(=O)CC(=O)O | C=CCC(=O)CC(=O)OC + O | -5.2 |
| trimethylsilyl | C[Si](C)(C)C(=O)CC(=O)O | COC(=O)CC(=O)[Si](C)(C)C + O | -5.2 |
| methylthio | CSC(=O)CC(=O)O | COC(=O)CC(=O)SC + O | -5.2 |
| isopropenyl | C=C(C)C(=O)CC(=O)O | C=C(C)C(=O)CC(=O)OC + O | -5.1 |
| vinyl | C=CC(=O)CC(=O)O | C=CC(=O)CC(=O)OC + O | -5.0 |
| phenyl | O=C(O)CC(=O)c1ccccc1 | COC(=O)CC(=O)c1ccccc1 + O | -4.9 |
| methylsulfinyl | CS(=O)C(=O)CC(=O)O | COC(=O)CC(=O)S(C)=O + O | -4.9 |
| cyclobutyl | O=C(O)CC(=O)C1CCC1 | COC(=O)CC(=O)C1CCC1 + O | -4.9 |
| propynyl | CC#CC(=O)CC(=O)O | CC#CC(=O)CC(=O)OC + O | -4.8 |
| 2-furyl | O=C(O)CC(=O)c1ccco1 | COC(=O)CC(=O)c1ccco1 + O | -4.6 |
| methoxy | COC(=O)CC(=O)O | COC(=O)CC(=O)OC + O | -4.6 |
| isopropyl | CC(C)C(=O)CC(=O)O | COC(=O)CC(=O)C(C)C + O | -4.5 |
| 4-methoxyphenyl | COc1ccc(C(=O)CC(=O)O)cc1 | COC(=O)CC(=O)c1ccc(OC)cc1 + O | -4.5 |
| tert-butyl | CC(C)(C)C(=O)CC(=O)O | COC(=O)CC(=O)C(C)(C)C + O | -4.3 |
| cyclopropyl | O=C(O)CC(=O)C1CC1 | COC(=O)CC(=O)C1CC1 + O | -4.1 |
| 4-aminophenyl | Nc1ccc(C(=O)CC(=O)O)cc1 | COC(=O)CC(=O)c1ccc(N)cc1 + O | -4.0 |
| dimethylamino | CN(C)C(=O)CC(=O)O | COC(=O)CC(=O)N(C)C + O | -2.9 |

Hydrogenation of the C=O bond with [H][H]:

| substituent | molecule | product | reaction enthalpy (kcal/mol) |
| --- | --- | --- | --- |
| nitro | CC(C)(C)CC(=O)C[N+](=O)[O-] | CC(C)(C)CC(O)C[N+](=O)[O-] | -18.0 |
| chloro | CC(C)(C)CC(=O)CCl | CC(C)(C)CC(O)CCl | -17.3 |
| methoxycarbonyl | COC(=O)CC(=O)CC(C)(C)C | COC(=O)CC(O)CC(C)(C)C | -17.2 |
| azidocarbonyl | CC(C)(C)CC(=O)CC(=O)N=[N+]=[N-] | CC(C)(C)CC(O)CC(=O)N=[N+]=[N-] | -17.1 |
| bromo | CC(C)(C)CC(=O)CBr | CC(C)(C)CC(O)CBr | -17.0 |
| carboxy | CC(C)(C)CC(=O)CC(=O)O | CC(C)(C)CC(O)CC(=O)O | -16.9 |
| methoxy | COCC(=O)CC(C)(C)C | COCC(O)CC(C)(C)C | -16.4 |
| fluoro | CC(C)(C)CC(=O)CF | CC(C)(C)CC(O)CF | -16.4 |
| dimethylamino | CN(C)CC(=O)CC(C)(C)C | CN(C)CC(O)CC(C)(C)C | -16.4 |
| trifluoromethyl | CC(C)(C)CC(=O)CC(F)(F)F | CC(C)(C)CC(O)CC(F)(F)F | -16.0 |
| cyano | CC(C)(C)CC(=O)CC#N | CC(C)(C)CC(O)CC#N | -15.9 |
| ethynyl | C#CCC(=O)CC(C)(C)C | C#CCC(O)CC(C)(C)C | -15.6 |
| methylsulfonyl | CC(C)(C)CC(=O)CS(C)(=O)=O | CC(C)(C)CC(O)CS(C)(=O)=O | -15.4 |
| mercapto | CC(C)(C)CC(=O)CS | CC(C)(C)CC(O)CS | -15.3 |
| carbamoyl | CC(C)(C)CC(=O)CC(N)=O | CC(C)(C)CC(O)CC(N)=O | -15.2 |
| amino | CC(C)(C)CC(=O)CN | CC(C)(C)CC(O)CN | -15.0 |
| nitroamino | CC(C)(C)CC(=O)CN[N+](=O)[O-] | CC(C)(C)CC(O)CN[N+](=O)[O-] | -15.0 |
| methylsulfonyloxy | CC(C)(C)CC(=O)COS(C)(=O)=O | CC(C)(C)CC(O)COS(C)(=O)=O | -14.9 |
| dimethoxyphosphoryl | COP(=O)(CC(=O)CC(C)(C)C)OC | COP(=O)(CC(O)CC(C)(C)C)OC | -14.7 |
| vinyl | C=CCC(=O)CC(C)(C)C | C=CCC(O)CC(C)(C)C | -14.6 |
| acetoxy | CC(=O)OCC(=O)CC(C)(C)C | CC(=O)OCC(O)CC(C)(C)C | -14.4 |
| aminomethyl | CC(C)(C)CC(=O)CCN | CC(C)(C)CC(O)CCN | -14.4 |
| methylthio | CSCC(=O)CC(C)(C)C | CSCC(O)CC(C)(C)C | -14.3 |
| phenyl | CC(C)(C)CC(=O)Cc1ccccc1 | CC(C)(C)CC(O)Cc1ccccc1 | -14.1 |
| cyclopropyl | CC(C)(C)CC(=O)CC1CC1 | CC(C)(C)CC(O)CC1CC1 | -13.7 |
| phosphono | CC(C)(C)CC(=O)CP(=O)(O)O | CC(C)(C)CC(O)CP(=O)(O)O | -13.5 |
| acetamido | CC(=O)NCC(=O)CC(C)(C)C | CC(=O)NCC(O)CC(C)(C)C | -13.3 |
| hydroxy | CC(C)(C)CC(=O)CO | CC(C)(C)CC(O)CO | -12.4 |
| H | CC(=O)CC(C)(C)C | CC(O)CC(C)(C)C | -12.2 |
| hydroxymethyl | CC(C)(C)CC(=O)CCO | CC(C)(C)CC(O)CCO | -12.2 |
| methyl | CCC(=O)CC(C)(C)C | CCC(O)CC(C)(C)C | -12.0 |
| ethyl | CCCC(=O)CC(C)(C)C | CCCC(O)CC(C)(C)C | -11.9 |
| isopropyl | CC(C)CC(=O)CC(C)(C)C | CC(C)CC(O)CC(C)(C)C | -11.8 |
| benzyl | CC(C)(C)CC(=O)CCc1ccccc1 | CC(C)(C)CC(O)CCc1ccccc1 | -11.8 |
| tert-butyl | CC(C)(C)CC(=O)CC(C)(C)C | CC(C)(C)CC(O)CC(C)(C)C | -11.1 |